## Reaction thermochemistry (computed, gas phase, 298.15 K, ±1.7 to 4 kJ/mol)

| reaction | type | reaction enthalpy (kJ/mol) | ΔG (kJ/mol) |
| --- | --- | --- | --- |
| CP(C)C(Cl)COC(F)(F)F ⇌ CP(C)C=COC(F)(F)F + Cl | loss of hydrogen chloride | 51 | 3 |
| C=Cc1cncc(SC)c1 + BrBr ⇌ CSc1cncc(C(Br)CBr)c1 | addition of bromine to the C=C bond | -109 | -60 |
| CC(=O)OC1CCN(O)C(=O)C1 + ClCl ⇌ CC(=O)OC1CC(=O)N(O)C(Cl)C1 + Cl | chlorination of a saturated carbon | -123 | -121 |
| CC(C)OC(=O)CCF + C ⇌ CC + CCOC(=O)CCF | exchange of groups with methane | 28 | 22 |
| CC1CCC1 + [H][H] ⇌ CCCCC | opening of the four-membered ring with hydrogen | -142 | -111 |
| Fc1ccccc1C(F)(F)F + C ⇌ Cc1ccccc1F + FC(F)F | exchange of groups with methane | 9 | 0 |
| C=CC=CC=Cc1ccc(C(F)(F)F)cc1 + BrBr ⇌ C=CC=CC(Br)C(Br)c1ccc(C(F)(F)F)cc1 | addition of bromine to the C=C bond | -78 | -26 |
| C=CC(C)NC=CSC + C ⇌ C=CCNC=CSC + CC | exchange of groups with methane | 23 | 19 |
| CC(=O)OC(CS)=NO + O ⇌ CC(=O)O + ON=C(O)CS | hydrolysis of the C(=O)-O bond | -34 | -41 |
| OB(O)C1C=COC=C1 + O ⇌ OB(O)C1C=COC(O)C1 | addition of water to the C=C bond | -58 | -9 |
| OCOCc1ccccc1 + O[N+](=O)[O-] ⇌ O=[N+]([O-])c1ccccc1COCO + O | nitration of the aromatic ring with nitric acid | -119 | -112 |